## Reaction thermochemistry (calculated, isolated molecules, 298.15 K, ±1.9 kJ/mol)

| reaction | reaction enthalpy (kJ/mol) | Gibbs energy of reaction (kJ/mol) | log10 K |
| --- | --- | --- | --- |
| N#CC(Br)CF + methane (C) ⇌ CC(Br)C#N + fluoromethane (CF) | 9.8 | 5.1 | -0.9 |
| N#CC(Br)CF ⇌ N#CC=CF + hydrogen bromide (Br) | 41.2 | -2.3 | 0.4 |